Computed positions (Å), relaxed molecules. Atoms in the order of the SMILES, hydrogens last

Br[C@@H](CCc1ccccc1)c1ccco1

28
Br[C@@H](CCc1ccccc1)c1ccco1
Br 3.313 -1.120 1.324
C 1.634 -0.329 0.646
C 0.769 0.052 1.837
C -0.591 0.609 1.400
C -1.384 -0.368 0.572
C -1.892 -1.534 1.150
C -2.595 -2.459 0.387
C -2.800 -2.232 -0.970
C -2.300 -1.076 -1.556
C -1.598 -0.151 -0.788
C 1.936 0.794 -0.258
C 1.894 0.919 -1.609
C 2.263 2.271 -1.900
C 2.499 2.857 -0.701
O 2.303 1.975 0.313
H 1.182 -1.129 0.068
H 0.628 -0.834 2.457
H 1.297 0.793 2.435
H -1.153 0.868 2.300
H -0.446 1.532 0.838
H -1.738 -1.717 2.206
H -2.983 -3.354 0.852
H -3.347 -2.951 -1.564
H -2.458 -0.891 -2.609
H -1.207 0.747 -1.247
H 1.631 0.142 -2.306
H 2.340 2.740 -2.864
H 2.800 3.847 -0.411

C[S@@](=O)C=C=CCCCO

22
C[S@@](=O)C=C=CCCCO
C -3.426 0.987 0.813
S -2.267 1.244 -0.534
O -1.018 1.748 0.093
C -2.019 -0.489 -0.923
C -0.905 -1.053 -0.547
C 0.268 -1.450 -0.130
C 1.537 -1.291 -0.920
C 2.627 -0.553 -0.141
C 2.234 0.849 0.300
O 1.320 0.817 1.379
H -3.708 1.968 1.188
H -2.922 0.407 1.582
H -4.301 0.462 0.435
H -2.794 -0.958 -1.515
H 0.340 -1.907 0.851
H 1.904 -2.283 -1.193
H 1.316 -0.759 -1.846
H 3.516 -0.493 -0.773
H 2.899 -1.124 0.748
H 1.812 1.404 -0.543
H 3.129 1.381 0.629
H 0.457 1.095 1.042